Conformers, calculated (gas phase, atoms numbered as in the SMILES, hydrogens last, ±0.4 kJ/mol):

O[C@@H](CF)[C@H](O)F:

{"conformer": "1", "shape": "H8-O1-C2-C3 -78°; O1-C2-C3-F4 67°; O1-C2-C5-O6 -58°; C2-C5-O6-H13 -52°", "relative_energy_kj_per_mol": 0.0}
{"conformer": "2", "shape": "H8-O1-C2-C3 -65°; O1-C2-C3-F4 -177°; O1-C2-C5-O6 57°; C2-C5-O6-H13 -38°; hydrogen bond O6-H···O1 2.28 Å", "relative_energy_kj_per_mol": 0.3}
{"conformer": "3", "shape": "H8-O1-C2-C3 -52°; O1-C2-C3-F4 -67°; O1-C2-C5-O6 49°; C2-C5-O6-H13 -36°; hydrogen bond O6-H···O1 2.16 Å", "relative_energy_kj_per_mol": 3.3}
{"conformer": "4", "shape": "H8-O1-C2-C3 -175°; O1-C2-C3-F4 69°; O1-C2-C5-O6 173°; C2-C5-O6-H13 168°", "relative_energy_kj_per_mol": 4.6}
{"conformer": "5", "shape": "H8-O1-C2-C3 -164°; O1-C2-C3-F4 -175°; O1-C2-C5-O6 54°; C2-C5-O6-H13 177°; hydrogen bond O1-H···O6 2.23 Å", "relative_energy_kj_per_mol": 6.9}

C#C/C=C/[C@H](OC=C)C(F)(F)F:

{"conformer": "1", "shape": "C3-C4-C5-O6 -136°; C4-C5-O6-C7 80°; C5-O6-C7-C8 -2°; C4-C5-C9-F10 59°", "relative_energy_kj_per_mol": 0.0}
{"conformer": "2", "shape": "C3-C4-C5-O6 -4°; C4-C5-O6-C7 150°; C5-O6-C7-C8 170°; C4-C5-C9-F10 62°", "relative_energy_kj_per_mol": 3.6}
{"conformer": "3", "shape": "C3-C4-C5-O6 4°; C4-C5-O6-C7 83°; C5-O6-C7-C8 -171°; C4-C5-C9-F10 -56°", "relative_energy_kj_per_mol": 3.6}
{"conformer": "4", "shape": "C3-C4-C5-O6 -3°; C4-C5-O6-C7 141°; C5-O6-C7-C8 10°; C4-C5-C9-F10 -60°", "relative_energy_kj_per_mol": 3.6}
{"conformer": "5", "shape": "C3-C4-C5-O6 -129°; C4-C5-O6-C7 151°; C5-O6-C7-C8 172°; C4-C5-C9-F10 57°", "relative_energy_kj_per_mol": 6.4}

C#C/C=C\[C@H](OC=C)C(F)(F)F:

{"conformer": "1", "shape": "C3-C4-C5-O6 -134°; C4-C5-O6-C7 80°; C5-O6-C7-C8 -1°; C4-C5-C9-F10 58°", "relative_energy_kj_per_mol": 0.0}
{"conformer": "2", "shape": "C3-C4-C5-O6 -115°; C4-C5-O6-C7 74°; C5-O6-C7-C8 -169°; C4-C5-C9-F10 58°", "relative_energy_kj_per_mol": 7.1}
{"conformer": "3", "shape": "C3-C4-C5-O6 -131°; C4-C5-O6-C7 142°; C5-O6-C7-C8 9°; C4-C5-C9-F10 -64°", "relative_energy_kj_per_mol": 7.8}
{"conformer": "4", "shape": "C3-C4-C5-O6 -132°; C4-C5-O6-C7 150°; C5-O6-C7-C8 170°; C4-C5-C9-F10 178°", "relative_energy_kj_per_mol": 8.8}